**Reaction thermochemistry (computed, isolated molecules, 298.15 K, from a machine-learned potential, ±0.04 eV)**

reaction: type; heat of reaction (eV)
- Cc1cccc2c1NCSC2 + O=CCC1CCCOC1 = O=C(CC1CCCOC1)c1cccc2c1NCSC2 + C (methane): reverse of the exchange of groups with methane; -0.595
- ON=C(CC1CCCOC1)c1cccc2c1NCSC2 + O (water) = O=C(CC1CCCOC1)c1cccc2c1NCSC2 + NO (hydroxylamine): reverse of the oxime formation; 0.325
- O=C(CC1CCCS1)c1ccccc1[N+](=O)[O-] + O (water) = O=C(CC1CCCS1)c1ccccc1 + O[N+](=O)[O-] (nitric acid): reverse of the nitration of the aromatic ring with nitric acid; 1.091
- ON=C(CC1CCCS1)c1ccccc1 + O (water) = O=C(CC1CCCS1)c1ccccc1 + NO (hydroxylamine): reverse of the oxime formation; 0.411